Conformers, calculated (gas phase, atoms numbered as in the SMILES, hydrogens last, machine-learned potential, ±0.1 kcal/mol)

**C#Cc1cnsc1NC**

conformer: shape, ΔE (kcal/mol)
1: S6-C7-N8-C9 17°, 0.00
2: S6-C7-N8-C9 -157°, 3.14

15
C#Cc1cnsc1NC conformer 1, 0.00 kcal/mol
C -2.513 -0.957 -1.545
C -1.907 -0.317 -0.717
C -1.135 0.401 0.231
C -1.612 1.256 1.257
N -0.721 1.816 2.043
S 0.792 1.322 1.576
C 0.250 0.339 0.274
N 1.068 -0.342 -0.568
C 2.452 -0.571 -0.210
H -3.072 -1.502 -2.264
H -2.659 1.468 1.424
H 0.605 -1.048 -1.116
H 2.945 -1.095 -1.022
H 2.554 -1.155 0.709
H 2.955 0.385 -0.071

15
C#Cc1cnsc1NC conformer 2, 3.14 kcal/mol
C -0.357 2.610 -0.273
C 0.204 1.554 -0.100
C 0.933 0.352 0.111
C 2.358 0.324 0.182
N 2.940 -0.824 0.422
S 1.767 -1.985 0.574
C 0.432 -0.924 0.323
N -0.857 -1.373 0.386
C -1.933 -0.658 -0.282
H -0.859 3.533 -0.424
H 2.971 1.205 0.052
H -0.943 -2.374 0.360
H -2.839 -1.250 -0.185
H -1.724 -0.493 -1.341
H -2.094 0.305 0.192

**C#Cc1cnsc1OCc1ccc(NC)cc1**

1: S6-C7-O8-C9 5°; C7-O8-C9-C10 -69°; O8-C9-C10-C11 -48°; C12-C13-N14-C15 166°, 0.00
2: S6-C7-O8-C9 10°; C7-O8-C9-C10 -68°; O8-C9-C10-C11 -47°; C12-C13-N14-C15 17°, 0.13
3: S6-C7-O8-C9 8°; C7-O8-C9-C10 -69°; O8-C9-C10-C11 132°; C12-C13-N14-C15 16°, 0.13
4: S6-C7-O8-C9 1°; C7-O8-C9-C10 179°; O8-C9-C10-C11 -84°; C12-C13-N14-C15 18°, 0.64
5: S6-C7-O8-C9 -2°; C7-O8-C9-C10 179°; O8-C9-C10-C11 -96°; C12-C13-N14-C15 -16°, 0.68